**Bond dissociation enthalpies (computed, isolated molecules, 298.15 K, from a machine-learned potential, ±2 kJ/mol)**

COCOCc1ccc(C(F)(F)F)cc1:

bond: radicals formed | bond dissociation enthalpy (kJ/mol)
C-O: COC[O] + [CH2]c1ccc(C(F)(F)F)cc1 | 303
C-O: methyl radical, [CH3] + [O]COCc1ccc(C(F)(F)F)cc1 | 348
C-H: COCO[CH]c1ccc(C(F)(F)F)cc1 + hydrogen atom, [H] | 358
C-O: [CH2]OC + [O]Cc1ccc(C(F)(F)F)cc1 | 373
C-O: methoxy radical, C[O] + [CH2]OCc1ccc(C(F)(F)F)cc1 | 374
C-H: [CH2]OCOCc1ccc(C(F)(F)F)cc1 + hydrogen atom, [H] | 407
C-H: CO[CH]OCc1ccc(C(F)(F)F)cc1 + hydrogen atom, [H] | 407
C-C: [CH2]OCOC + FC(F)(F)c1cc[c]cc1 | 420
C-C: COCOCc1cc[c]cc1 + F[C](F)F | 463
C-H: COCOCc1[c]cc(C(F)(F)F)cc1 + hydrogen atom, [H] | 474
C-H: COCOCc1c[c]c(C(F)(F)F)cc1 + hydrogen atom, [H] | 477
C-F: COCOCc1ccc([C](F)F)cc1 + fluorine atom, [F] | 498

CP(C)COCOCC(=O)O:

C-P: C[P]C + [CH2]OCOCC(=O)O | 291
C-P: methyl radical, [CH3] + C[P]COCOCC(=O)O | 318
C-O: [CH2]P(C)C + [O]COCC(=O)O | 326
C-O: CP(C)COC[O] + [CH2]C(=O)O | 332
C-O: CP(C)C[O] + [CH2]OCC(=O)O | 347
C-C: [CH2]OCOCP(C)C + O=[C]O | 368
C-H: CP(C)COCO[CH]C(=O)O + hydrogen atom, [H] | 374
C-O: [CH2]OCP(C)C + [O]CC(=O)O | 378
C-H: CP(C)[CH]OCOCC(=O)O + hydrogen atom, [H] | 389
C-H: CP(C)CO[CH]OCC(=O)O + hydrogen atom, [H] | 409
C-H: [CH2]P(C)COCOCC(=O)O + hydrogen atom, [H] | 411
C-O: CP(C)COCOC[C]=O + hydroxyl radical, [OH] | 454
O-H: CP(C)COCOCC([O])=O + hydrogen atom, [H] | 463

CP(C)COCOCC=O:

C-P: C[P]C + [CH2]OCOCC=O | 293
C-P: methyl radical, [CH3] + C[P]COCOCC=O | 319
C-O: CP(C)COC[O] + [CH2]C=O | 321
C-O: [CH2]P(C)C + [O]COCC=O | 328
C-C: [CH2]OCOCP(C)C + formyl radical, [CH]=O | 332
C-O: CP(C)C[O] + [CH2]OCC=O | 343
C-H: CP(C)COCO[CH]C=O + hydrogen atom, [H] | 353
C-H: CP(C)COCOC[C]=O + hydrogen atom, [H] | 373
C-O: [CH2]OCP(C)C + [O]CC=O | 375
C-H: CP(C)[CH]OCOCC=O + hydrogen atom, [H] | 389
C-H: CP(C)CO[CH]OCC=O + hydrogen atom, [H] | 409
C-H: [CH2]P(C)COCOCC=O + hydrogen atom, [H] | 413

CP(C)COCOCCO:

C-P: C[P]C + [CH2]OCOCCO | 291
C-P: methyl radical, [CH3] + C[P]COCOCCO | 317
C-O: [CH2]P(C)C + [O]COCCO | 330
C-O: CP(C)C[O] + [CH2]OCCO | 342
C-C: [CH2]OCOCP(C)C + [CH2]O | 360
C-O: CP(C)COC[O] + [CH2]CO | 365
C-O: [CH2]OCP(C)C + [O]CCO | 376
C-H: CP(C)[CH]OCOCCO + hydrogen atom, [H] | 389
C-H: CP(C)COCOC[CH]O + hydrogen atom, [H] | 399
C-O: [CH2]COCOCP(C)C + hydroxyl radical, [OH] | 402
C-H: CP(C)COCO[CH]CO + hydrogen atom, [H] | 407
C-H: [CH2]P(C)COCOCCO + hydrogen atom, [H] | 412
C-H: CP(C)CO[CH]OCCO + hydrogen atom, [H] | 414
O-H: CP(C)COCOCC[O] + hydrogen atom, [H] | 447

CP(C)COCOCF:

C-P: C[P]C + [CH2]OCOCF | 291
C-P: methyl radical, [CH3] + C[P]COCOCF | 318
C-O: [CH2]P(C)C + [O]COCF | 328
C-O: CP(C)C[O] + [CH2]OCF | 345
C-O: [CH2]OCP(C)C + [O]CF | 363
C-O: CP(C)COC[O] + [CH2]F | 389
C-H: CP(C)[CH]OCOCF + hydrogen atom, [H] | 390
C-H: CP(C)CO[CH]OCF + hydrogen atom, [H] | 412
C-H: [CH2]P(C)COCOCF + hydrogen atom, [H] | 412
C-H: CP(C)COCO[CH]F + hydrogen atom, [H] | 420
C-F: [CH2]OCOCP(C)C + fluorine atom, [F] | 485

CP(C)COCOCc1ccncc1:

C-P: C[P]C + [CH2]OCOCc1ccncc1 | 291
C-O: CP(C)COC[O] + [CH2]c1ccncc1 | 307
C-P: methyl radical, [CH3] + C[P]COCOCc1ccncc1 | 314
C-O: [CH2]P(C)C + [O]COCc1ccncc1 | 330
C-O: CP(C)C[O] + [CH2]OCc1ccncc1 | 343
C-H: CP(C)COCO[CH]c1ccncc1 + hydrogen atom, [H] | 349
C-O: [CH2]OCP(C)C + [O]Cc1ccncc1 | 374
C-H: CP(C)[CH]OCOCc1ccncc1 + hydrogen atom, [H] | 389
C-H: CP(C)CO[CH]OCc1ccncc1 + hydrogen atom, [H] | 410
C-H: [CH2]P(C)COCOCc1ccncc1 + hydrogen atom, [H] | 412
C-C: [CH2]OCOCP(C)C + [c]1ccncc1 | 416
C-H: CP(C)COCOCc1c[c]ncc1 + hydrogen atom, [H] | 449
C-H: CP(C)COCOCc1[c]cncc1 + hydrogen atom, [H] | 471

CS(=O)(=O)COCOCCCO:

C-S: C[S](=O)=O + [CH2]OCOCCCO | 281
C-S: methyl radical, [CH3] + O=[S](=O)COCOCCCO | 301
C-O: [CH2]S(C)(=O)=O + [O]COCCCO | 358
C-O: CS(=O)(=O)COC[O] + [CH2]CCO | 359
C-C: [CH2]COCOCS(C)(=O)=O + [CH2]O | 368
C-C: [CH2]OCOCS(C)(=O)=O + [CH2]CO | 372
C-O: [CH2]OCS(C)(=O)=O + [O]CCCO | 379
C-O: CS(=O)(=O)C[O] + [CH2]OCCCO | 380
C-H: CS(=O)(=O)COCOCC[CH]O + hydrogen atom, [H] | 394
C-O: [CH2]CCOCOCS(C)(=O)=O + hydroxyl radical, [OH] | 397
C-H: CS(=O)(=O)[CH]OCOCCCO + hydrogen atom, [H] | 398
C-H: CS(=O)(=O)CO[CH]OCCCO + hydrogen atom, [H] | 399
C-H: CS(=O)(=O)COCO[CH]CCO + hydrogen atom, [H] | 402
C-H: CS(=O)(=O)COCOC[CH]CO + hydrogen atom, [H] | 412
O-H: CS(=O)(=O)COCOCCC[O] + hydrogen atom, [H] | 438
C-H: [CH2]S(=O)(=O)COCOCCCO + hydrogen atom, [H] | 438

CS(=O)(=O)COCOCF:

C-S: C[S](=O)=O + [CH2]OCOCF | 282
C-S: methyl radical, [CH3] + O=[S](=O)COCOCF | 297
C-O: [CH2]S(C)(=O)=O + [O]COCF | 357
C-O: [CH2]OCS(C)(=O)=O + [O]CF | 366
C-O: CS(=O)(=O)COC[O] + [CH2]F | 383
C-O: CS(=O)(=O)C[O] + [CH2]OCF | 384
C-H: CS(=O)(=O)[CH]OCOCF + hydrogen atom, [H] | 404
C-H: CS(=O)(=O)CO[CH]OCF + hydrogen atom, [H] | 412
C-H: CS(=O)(=O)COCO[CH]F + hydrogen atom, [H] | 423
C-H: [CH2]S(=O)(=O)COCOCF + hydrogen atom, [H] | 440
C-F: [CH2]OCOCS(C)(=O)=O + fluorine atom, [F] | 484